# Computed geometry (gas phase, Å, at the energy minimum)

## c1nc2c(s1)C[C@H]1CCO[C@@H]21, C8H9NOS

Rotational constants (GHz): 2.176, 0.785, 0.656

20
c1nc2c(s1)C[C@H]1CCO[C@@H]21
C -1.49 -2.45 1.75
N -1.61 -1.16 1.80
C -0.59 -0.59 1.09
C 0.30 -1.44 0.50
S -0.14 -3.06 0.84
C 1.38 -0.74 -0.25
C 1.04 0.76 -0.03
C 0.67 1.51 -1.31
C -0.84 1.29 -1.36
O -1.26 1.47 -0.02
C -0.28 0.84 0.81
H -2.17 -3.14 2.23
H 1.37 -1.00 -1.31
H 2.37 -0.99 0.13
H 1.86 1.25 0.50
H 1.19 1.14 -2.18
H 0.87 2.58 -1.20
H -1.38 2.01 -1.98
H -1.07 0.28 -1.71
H -0.20 1.44 1.71

## N[C@](O)(CCCl)OC(F)(F)F, C4H7ClF3NO2

Rotational constants (GHz): 1.666, 0.538, 0.501

18
N[C@](O)(CCCl)OC(F)(F)F
N 1.53 -0.53 -0.26
C 0.35 -0.16 0.43
O 0.65 0.05 1.78
C -0.76 -1.19 0.30
C -1.48 -1.27 -1.03
Cl -0.50 -2.03 -2.32
O -0.27 1.07 -0.07
C 0.24 2.26 0.29
F -0.16 2.66 1.49
F 1.58 2.29 0.28
F -0.18 3.16 -0.59
H 2.15 0.25 -0.37
H 1.32 -0.94 -1.17
H 1.51 -0.35 1.92
H -1.50 -0.92 1.06
H -0.35 -2.16 0.57
H -2.37 -1.88 -0.93
H -1.76 -0.28 -1.39

## CCOc1cccc(S(=O)(=O)[C@H]2CCCSC2)c1, C13H18O3S2

Rotational constants (GHz): 0.461, 0.228, 0.197

36
CCOc1cccc(S(=O)(=O)[C@H]2CCCSC2)c1
C -2.96 4.07 1.39
C -2.20 3.03 0.61
O -0.81 3.28 0.79
C 0.06 2.45 0.16
C 1.41 2.75 0.33
C 2.38 1.97 -0.29
C 2.02 0.88 -1.08
C 0.67 0.60 -1.22
S 0.18 -0.80 -2.18
O 1.22 -1.09 -3.12
O -1.17 -0.57 -2.64
C 0.11 -2.17 -1.03
C 1.48 -2.47 -0.42
C 1.46 -3.73 0.44
C 0.47 -3.64 1.59
S -1.23 -3.43 1.02
C -0.97 -1.95 0.02
C -0.33 1.37 -0.62
H -2.71 4.00 2.45
H -2.70 5.07 1.04
H -4.03 3.92 1.27
H -2.45 3.08 -0.46
H -2.44 2.02 0.97
H 1.68 3.60 0.94
H 3.42 2.22 -0.17
H 2.76 0.28 -1.59
H -0.20 -2.99 -1.69
H 1.78 -1.62 0.20
H 2.21 -2.56 -1.22
H 2.46 -3.90 0.84
H 1.21 -4.59 -0.18
H 0.47 -4.55 2.18
H 0.73 -2.81 2.25
H -1.93 -1.72 -0.45
H -0.70 -1.12 0.68
H -1.36 1.12 -0.81

## FCC/N=C/c1ccc(F)cc1, C9H9F2N

Rotational constants (GHz): 2.882, 0.346, 0.337

21
FCC/N=C/c1ccc(F)cc1
F -0.41 -3.35 1.39
C 0.92 -3.13 1.74
C 1.60 -2.32 0.67
N 1.07 -0.98 0.64
C 0.40 -0.65 -0.39
C -0.22 0.67 -0.54
C -0.94 0.97 -1.70
C -1.54 2.20 -1.87
C -1.42 3.14 -0.86
F -2.00 4.34 -1.01
C -0.72 2.88 0.31
C -0.12 1.64 0.47
H 1.39 -4.10 1.86
H 0.92 -2.59 2.69
H 1.48 -2.84 -0.29
H 2.66 -2.28 0.91
H 0.25 -1.34 -1.22
H -1.02 0.22 -2.47
H -2.10 2.45 -2.76
H -0.65 3.65 1.07
H 0.44 1.40 1.36

## C#CCc1cccnc1C#N, C9H6N2

Rotational constants (GHz): 1.611, 1.014, 0.701

17
C#CCc1cccnc1C#N
C -2.39 0.94 -2.12
C -1.40 1.21 -1.49
C -0.19 1.50 -0.71
C 0.20 0.34 0.16
C -0.19 0.26 1.49
C 0.18 -0.84 2.25
C 0.95 -1.84 1.65
N 1.34 -1.79 0.38
C 0.97 -0.72 -0.33
C 1.42 -0.69 -1.71
N 1.76 -0.60 -2.81
H -3.25 0.71 -2.69
H 0.62 1.75 -1.40
H -0.37 2.38 -0.09
H -0.79 1.05 1.92
H -0.11 -0.93 3.28
H 1.26 -2.71 2.21

## COC(=O)[C@@H]1CC[C@H](c2ccco2)CC1, C12H16O3

Rotational constants (GHz): 1.200, 0.322, 0.311

31
COC(=O)[C@@H]1CC[C@H](c2ccco2)CC1
C 2.51 -3.24 -2.27
O 2.26 -2.44 -1.11
C 0.96 -2.11 -0.94
O 0.09 -2.47 -1.68
C 0.79 -1.21 0.26
C -0.66 -1.20 0.73
C -0.86 -0.25 1.91
C -0.37 1.17 1.60
C -1.26 1.87 0.63
C -2.47 1.59 0.08
C -2.80 2.69 -0.77
C -1.77 3.56 -0.68
O -0.82 3.08 0.17
C 1.08 1.13 1.11
C 1.24 0.21 -0.09
H 2.21 -2.71 -3.17
H 1.97 -4.18 -2.20
H 3.58 -3.42 -2.27
H 1.44 -1.59 1.05
H -1.30 -0.92 -0.11
H -0.96 -2.21 1.02
H -1.91 -0.23 2.20
H -0.29 -0.61 2.77
H -0.39 1.75 2.53
H -3.06 0.71 0.26
H -3.69 2.82 -1.37
H -1.56 4.51 -1.13
H 1.71 0.77 1.93
H 1.42 2.14 0.86
H 0.64 0.58 -0.93
H 2.28 0.20 -0.42